**Geometry (computed, isolated molecules, Å, at the energy minimum)**

25
C8H14N2O
H 0.429 -3.044 -0.635
C -0.117 0.059 -0.475
H 0.927 -3.750 3.283
H -1.470 1.963 0.933
N 0.008 -0.991 -1.207
H 0.903 -1.447 2.828
C -1.600 2.009 -0.147
H -2.482 1.426 -0.413
H 0.694 3.361 -0.777
C -0.361 1.480 -0.875
H 0.084 -4.064 1.768
C 0.859 2.323 -0.487
H -1.776 3.047 -0.430
C -0.575 1.538 -2.383
H -0.738 2.574 -2.682
H 1.031 2.290 0.588
O 0.027 -0.188 0.870
C 0.271 -1.525 0.945
C 0.834 -3.438 2.247
N 0.390 -2.056 2.209
H 0.291 1.149 -2.915
C 0.269 -2.033 -0.310
H 1.790 -3.592 1.737
H -1.441 0.947 -2.676
H 1.754 1.962 -0.994

Structure: CNc1cnc(C(C)(C)C)o1

40
C11H22N4O2S
H -1.491 3.355 2.943
C -0.330 -0.946 -0.373
C 3.951 1.404 -0.098
H 1.588 1.794 -1.518
H 0.045 -3.047 -0.101
H -2.348 -0.563 -0.387
C -1.005 0.521 1.633
H -1.887 0.958 -1.810
H 0.388 -2.483 -1.722
C -0.276 -1.805 2.088
O -0.728 -0.842 -3.331
C -0.155 -0.608 1.144
H 1.162 1.491 0.161
H -0.201 -1.433 3.113
H 0.561 -2.483 1.915
N -2.330 0.540 1.586
N -2.623 1.744 2.129
H 4.003 2.158 -0.881
H -1.977 -2.119 -0.248
C 1.370 1.006 -0.794
C 0.120 0.261 -1.290
H 0.656 0.645 -3.327
H 0.876 -0.275 1.281
H 4.945 1.001 0.075
C -0.963 1.350 -1.394
H 1.519 -2.124 -0.407
S 2.895 0.038 -0.605
H -0.608 2.126 -2.074
H -3.579 2.033 2.224
H 1.252 -0.897 -2.736
N -0.450 1.643 2.188
N -1.719 -1.274 -0.743
H -1.174 1.824 -0.438
O -1.512 -2.482 1.894
C 0.389 -0.227 -2.723
C -1.499 2.382 2.483
H 3.581 1.852 0.822
H -1.293 -1.176 -2.612
H -1.619 -3.119 2.602
C 0.468 -2.221 -0.671

Structure: CSC[C@@](C)(CO)[C@](C)(N)[C@H](CO)c1nc[nH]n1

20
C7H9BrO2S
C -0.143 0.222 0.868
C 0.856 0.905 1.765
H 1.075 -2.302 -1.692
C 1.030 -1.278 -1.334
H 2.824 -1.214 -0.148
H 0.960 1.979 1.778
S -0.739 -0.881 -1.445
H 0.983 0.425 2.725
H -4.111 0.946 -0.864
Br 2.061 -0.280 -2.700
C -2.481 0.604 -0.021
C -0.996 0.573 -0.298
O -2.990 0.332 1.032
H 1.518 0.996 -0.258
C 1.307 0.242 0.493
H -0.698 1.487 -0.809
C 1.754 -1.108 0.024
H 1.422 -1.896 0.701
O -3.178 0.975 -1.111
H -0.453 -0.726 1.291

Structure: O=C(O)[C@@H]1S[C@@H](Br)C[C@@H]2C[C@H]21

20
C7H9BrO2S
H 1.402 1.429 -2.387
H 1.984 1.257 -0.662
H -1.397 -0.002 1.424
C 1.185 1.114 -1.378
H -0.103 -0.528 -2.082
H 0.348 2.437 0.891
C 0.654 -1.123 -0.140
C 0.317 -0.091 -1.186
C -0.445 1.757 0.580
H -0.937 1.655 -1.560
C -0.515 0.615 1.571
C -0.452 -2.140 0.010
O -1.628 -1.898 -0.083
Br -0.638 1.303 3.382
S 0.960 -0.425 1.516
H 1.577 -1.647 -0.387
C -0.214 1.283 -0.849
O 0.027 -3.365 0.288
H -1.385 2.306 0.628
H -0.740 -3.935 0.423

Structure: O=C(O)[C@@H]1S[C@@H](Br)C[C@H]2C[C@H]21

20
C7H9BrO2S
H -0.055 0.978 -2.857
C 1.391 1.031 -1.189
H 2.253 0.389 -1.355
O -3.092 -1.330 0.932
C 1.001 1.105 0.255
C 0.160 0.428 -1.945
H 2.403 -0.058 1.588
C 0.410 -0.199 0.705
H 1.609 2.011 -1.614
S -1.447 0.462 -1.100
H 1.200 1.015 2.436
Br 0.600 -1.376 -2.622
H 0.327 1.931 0.454
H 0.805 -1.053 0.170
O -1.208 -2.549 0.854
H -3.467 -2.217 0.993
C -1.758 -1.482 0.819
C -1.074 -0.151 0.637
C 1.465 0.475 1.539
H -1.524 0.589 1.299

Structure: O=C(O)[C@@H]1S[C@H](Br)C[C@@H]2C[C@H]21

12
C4H3F2N3
N -0.853 -0.879 -0.290
C -1.344 -1.186 0.920
C 0.509 0.623 0.926
N -0.024 0.270 2.086
C 0.088 0.044 -0.273
F 0.490 1.773 -1.791
H -2.119 -1.937 0.963
F 2.023 0.239 -1.570
H 1.281 1.379 0.957
H 0.246 -0.109 -2.420
N -0.981 -0.663 2.083
C 0.684 0.446 -1.594

Structure: FC(F)c1cnncn1